## Calculated bonds broken and formed (gas phase, 298.15 K, bond dissociation enthalpies in kcal/mol, ±0.6 kcal/mol)

CN(C)c1ccc(C(N)=O)nn1 + hydrogen chloride (Cl) -> CN(CCl)c1ccc(C(N)=O)nn1 + hydrogen ([H][H])
Broken: C-H in CN(C)c1ccc(C(N)=O)nn1 90.8, Cl-H in hydrogen chloride (Cl) 103.0
Formed: C-Cl in CN(CCl)c1ccc(C(N)=O)nn1 77.2, H-H in hydrogen ([H][H]) 104.1
ΔH = 193.8 - 181.3 = 12.5 kcal/mol